Isomers, computed (isolated molecules, 298.15 K, ±0.011 eV)

C14H21N7O2:

isomer	ΔH relative to the lowest isomer listed (eV)
NC[C@]1(/C=N\O)C[C@H](NN)C[C@H](Oc2n[nH]c3cccnc23)C1	0.056
NC[C@]1(/C=N\O)C[C@@H](NN)C[C@H](Oc2n[nH]c3cccnc23)C1	0.035
NC[C@]1(/C=N/O)C[C@H](NN)C[C@@H](Oc2n[nH]c3cccnc23)C1	0.017
NC[C@]1(/C=N/O)C[C@@H](NN)C[C@H](Oc2n[nH]c3cccnc23)C1	0.000

C5H7NO3S:

isomer	ΔH relative to the lowest isomer listed (eV)
NC(=O)[C@H]1C[C@@H](S)C(=O)O1	0.021
NC(=O)[C@H]1C[C@H](S)C(=O)O1	0.000